**Bond strengths (calculated, isolated molecules, 298.15 K, ±0.02 eV)**

CC(=O)Oc1cnco1:

bond: radicals formed | bond dissociation enthalpy (eV)
C-O: acetyl radical (C[C]=O) + [O]c1cnco1 | 2.516
C-C: methyl radical ([CH3]) + O=[C]Oc1cnco1 | 4.192
C-H: [CH2]C(=O)Oc1cnco1 + hydrogen atom ([H]) | 4.257
C-O: CC([O])=O + [c]1cnco1 | 4.615
C-H: CC(=O)Oc1cn[c]o1 + hydrogen atom ([H]) | 5.165
C-H: CC(=O)Oc1[c]nco1 + hydrogen atom ([H]) | 5.239

O=S1(=O)CCC=C1CCl:

C-Cl: [CH2]C1=CCCS1(=O)=O + chlorine atom ([Cl]) | 3.050
C-H: O=S1(=O)CCC=C1[CH]Cl + hydrogen atom ([H]) | 3.724
C-H: O=S1(=O)C[CH]C=C1CCl + hydrogen atom ([H]) | 3.726
C-H: O=S1(=O)[CH]CC=C1CCl + hydrogen atom ([H]) | 4.305
C-C: O=S1(=O)[C]=CCC1 + [CH2]Cl | 4.598
C-H: O=S1(=O)CC[C]=C1CCl + hydrogen atom ([H]) | 4.909